## Conformers, computed (isolated molecules, atoms numbered as in the SMILES, hydrogens last, from a machine-learned potential, ±0.1 kcal/mol)

### OCCC[C@H](O)[C@H](O)F

conformer: shape | energy above the lowest (kcal/mol)
1: H10-O1-C2-C3 179°; O1-C2-C3-C4 76°; C2-C3-C4-C5 -53°; C3-C4-C5-O6 -51°; C4-C5-O6-H18 79°; hydrogen bond O6-H···O1 1.98 Å; hydrogen bond O8-H···O6 2.07 Å | 0.00
2: H10-O1-C2-C3 40°; O1-C2-C3-C4 67°; C2-C3-C4-C5 -65°; C3-C4-C5-O6 71°; C4-C5-O6-H18 -54°; hydrogen bond O1-H···O8 2.06 Å; hydrogen bond O6-H···O1 1.79 Å | 0.86
3: H10-O1-C2-C3 -178°; O1-C2-C3-C4 -72°; C2-C3-C4-C5 62°; C3-C4-C5-O6 178°; C4-C5-O6-H18 -54°; hydrogen bond O8-H···O6 2.13 Å | 1.05
4: H10-O1-C2-C3 -180°; O1-C2-C3-C4 -179°; C2-C3-C4-C5 174°; C3-C4-C5-O6 -176°; C4-C5-O6-H18 -53°; hydrogen bond O8-H···O6 2.14 Å | 1.82
5: H10-O1-C2-C3 -78°; O1-C2-C3-C4 52°; C2-C3-C4-C5 55°; C3-C4-C5-O6 -76°; C4-C5-O6-H18 -166°; hydrogen bond O1-H···O6 2.08 Å; hydrogen bond O6-H···O8 2.18 Å | 1.91

### C=C[C@H](OC(=O)CSC)C(C)=O

1: C1-C2-C3-O4 -131°; C2-C3-O4-C5 180°; C3-O4-C5-O6 -3°; O4-C5-C7-S8 -72°; C5-C7-S8-C9 -59° | 0.00
2: C1-C2-C3-O4 -131°; C2-C3-O4-C5 177°; C3-O4-C5-O6 -1°; O4-C5-C7-S8 93°; C5-C7-S8-C9 71° | 0.23
3: C1-C2-C3-O4 11°; C2-C3-O4-C5 176°; C3-O4-C5-O6 -4°; O4-C5-C7-S8 -71°; C5-C7-S8-C9 -59° | 0.74
4: C1-C2-C3-O4 -135°; C2-C3-O4-C5 171°; C3-O4-C5-O6 0°; O4-C5-C7-S8 -93°; C5-C7-S8-C9 -70° | 0.82
5: C1-C2-C3-O4 -130°; C2-C3-O4-C5 177°; C3-O4-C5-O6 -3°; O4-C5-C7-S8 -143°; C5-C7-S8-C9 62° | 0.91

### COCCOS(=O)(=O)OC

1: C1-O2-C3-C4 -74°; O2-C3-C4-O5 -65°; C3-C4-O5-S6 133°; C4-O5-S6-O7 174°; O5-S6-O9-C10 -71° | 0.00
2: C1-O2-C3-C4 -174°; O2-C3-C4-O5 69°; C3-C4-O5-S6 96°; C4-O5-S6-O7 -172°; O5-S6-O9-C10 71° | 0.51
3: C1-O2-C3-C4 180°; O2-C3-C4-O5 179°; C3-C4-O5-S6 -178°; C4-O5-S6-O7 -174°; O5-S6-O9-C10 71° | 0.92
4: C1-O2-C3-C4 -177°; O2-C3-C4-O5 69°; C3-C4-O5-S6 -178°; C4-O5-S6-O7 54°; O5-S6-O9-C10 -70° | 1.31
5: C1-O2-C3-C4 -176°; O2-C3-C4-O5 65°; C3-C4-O5-S6 93°; C4-O5-S6-O7 -57°; O5-S6-O9-C10 70° | 1.56

### Nc1nc(=O)[nH]cc1-c1cccs1

1: H14-N1-C2-N3 11°; C7-C8-C9-C10 130° | 0.00
2: H14-N1-C2-N3 -176°; C7-C8-C9-C10 55° | 0.47

### C=C[C@H]1[C@H](S)[C@H](N(C)C)[C@H]2[C@@H](CCN[C@H]2C#N)NC[C@@H]1O

1: C1-C2-C3-C4 127°; C3-C4-S5-H27 -64°; C4-C6-N7-C8 120°; C19-C20-O21-H47 -164°; C6 on C10 equatorial; N18 on C11 equatorial; C16 on C15 axial | 0.00
2: C1-C2-C3-C4 127°; C3-C4-S5-H27 -59°; C4-C6-N7-C8 -64°; C19-C20-O21-H47 -163°; C6 on C10 equatorial; N18 on C11 equatorial; C16 on C15 axial | 0.99
3: C1-C2-C3-C4 115°; C3-C4-S5-H27 -53°; C4-C6-N7-C8 82°; C19-C20-O21-H47 67°; C6 on C10 equatorial; N18 on C11 equatorial; C16 on C15 axial | 4.97
4: C1-C2-C3-C4 -131°; C3-C4-S5-H27 -75°; C4-C6-N7-C8 64°; C19-C20-O21-H47 -90° | 5.46
5: C1-C2-C3-C4 127°; C3-C4-S5-H27 -60°; C4-C6-N7-C8 55°; C19-C20-O21-H47 -169° | 6.11

### C=C[C@H]1[C@H](S)[C@@H](N(C)C)[C@@H]2[C@@H](C#N)NCC[C@H]2NC[C@H]1O

1: C1-C2-C3-C4 15°; C3-C4-S5-H27 -72°; C4-C6-N7-C8 18°; C19-C20-O21-H47 -179°; C6 on C10 equatorial; C12 on C11 equatorial; N18 on C17 equatorial | 0.00
2: C1-C2-C3-C4 11°; C3-C4-S5-H27 66°; C4-C6-N7-C8 17°; C19-C20-O21-H47 -61°; C6 on C10 equatorial; C12 on C11 equatorial; N18 on C17 equatorial | 0.49
3: C1-C2-C3-C4 -105°; C3-C4-S5-H27 67°; C4-C6-N7-C8 -76°; C19-C20-O21-H47 56°; C6 on C10 equatorial; C12 on C11 equatorial; N18 on C17 equatorial; hydrogen bond O21-H···N7 1.89 Å | 0.62
4: C1-C2-C3-C4 124°; C3-C4-S5-H27 -60°; C4-C6-N7-C8 -112°; C19-C20-O21-H47 83°; C6 on C10 equatorial; C12 on C11 equatorial; N18 on C17 equatorial | 0.81
5: C1-C2-C3-C4 -167°; C3-C4-S5-H27 -71°; C4-C6-N7-C8 20°; C19-C20-O21-H47 -61°; C6 on C10 equatorial; C12 on C11 equatorial; N18 on C17 equatorial | 1.59